# Computed conformers (isolated molecules, atoms numbered as in the SMILES, hydrogens last, from a machine-learned potential, ±0.1 kcal/mol)

## C#C[C@@H]1CCC[C@H](F)C1

conformer: shape | ΔE (kcal/mol)
1: C2 on C3 equatorial; F8 on C7 equatorial | 0.00
2: differs in other angles | 5.41
3: differs in other angles | 7.35

## CC(C)c1cccc2ccc(CN)cc12

1: C1-C2-C4-C5 -23°; C10-C11-C12-N13 -55°; C11-C12-N13-H30 -64° | 0.00
2: C1-C2-C4-C5 -22°; C10-C11-C12-N13 73°; C11-C12-N13-H30 55° | 0.08
3: C1-C2-C4-C5 -102°; C10-C11-C12-N13 -164°; C11-C12-N13-H30 -174° | 0.11
4: C1-C2-C4-C5 115°; C10-C11-C12-N13 -50°; C11-C12-N13-H30 -64° | 1.94
5: C1-C2-C4-C5 115°; C10-C11-C12-N13 75°; C11-C12-N13-H30 -61° | 2.04

## CN(C)[C@@H](Cl)CCN

1: C1-N2-C4-Cl5 -66°; N2-C4-C6-C7 164°; C4-C6-C7-N8 -62°; C6-C7-N8-H20 -75° | 0.00
2: C1-N2-C4-Cl5 -65°; N2-C4-C6-C7 52°; C4-C6-C7-N8 54°; C6-C7-N8-H20 164° | 0.31
3: C1-N2-C4-Cl5 -63°; N2-C4-C6-C7 60°; C4-C6-C7-N8 63°; C6-C7-N8-H20 72° | 0.40
4: C1-N2-C4-Cl5 -66°; N2-C4-C6-C7 57°; C4-C6-C7-N8 178°; C6-C7-N8-H20 -65° | 0.83
5: C1-N2-C4-Cl5 -62°; N2-C4-C6-C7 64°; C4-C6-C7-N8 -74°; C6-C7-N8-H20 52° | 0.96

## COO[C@@H](C)CC(=O)O

1: C1-O2-O3-C4 106°; O2-O3-C4-C5 74°; O3-C4-C6-C7 70°; C4-C6-C7-O8 25°; C6-C7-O9-H19 -178° | 0.00
2: C1-O2-O3-C4 132°; O2-O3-C4-C5 -66°; O3-C4-C6-C7 161°; C4-C6-C7-O8 -10°; C6-C7-O9-H19 179° | 0.85
3: C1-O2-O3-C4 -138°; O2-O3-C4-C5 -60°; O3-C4-C6-C7 62°; C4-C6-C7-O8 49°; C6-C7-O9-H19 -179° | 0.91
4: C1-O2-O3-C4 146°; O2-O3-C4-C5 169°; O3-C4-C6-C7 178°; C4-C6-C7-O8 121°; C6-C7-O9-H19 -180° | 1.00
5: C1-O2-O3-C4 -133°; O2-O3-C4-C5 71°; O3-C4-C6-C7 70°; C4-C6-C7-O8 40°; C6-C7-O9-H19 -178° | 1.25

## CC(C)(C)NC(=O)Nc1ccco1

1: C1-C2-N5-C6 61°; C2-N5-C6-O7 2°; N5-C6-N8-C9 -18°; C6-N8-C9-C10 90° | 0.00
2: C1-C2-N5-C6 58°; C2-N5-C6-O7 9°; N5-C6-N8-C9 -175°; C6-N8-C9-C10 -5° | 1.41
3: C1-C2-N5-C6 58°; C2-N5-C6-O7 8°; N5-C6-N8-C9 -175°; C6-N8-C9-C10 95° | 3.51
4: C1-C2-N5-C6 79°; C2-N5-C6-O7 146°; N5-C6-N8-C9 -179°; C6-N8-C9-C10 -1° | 4.09
5: C1-C2-N5-C6 179°; C2-N5-C6-O7 -179°; N5-C6-N8-C9 179°; C6-N8-C9-C10 0° | 4.26

## OCCNNc1n[nH]nc1OCCO

1: H15-O1-C2-C3 -173°; O1-C2-C3-N4 64°; C2-C3-N4-N5 -175°; C3-N4-N5-C6 105°; N4-N5-C6-N7 136°; hydrogen bond O14-H···O1 1.93 Å | 0.00
2: H15-O1-C2-C3 82°; O1-C2-C3-N4 -62°; C2-C3-N4-N5 -62°; C3-N4-N5-C6 104°; N4-N5-C6-N7 -24°; hydrogen bond O1-H···N7 2.00 Å | 1.69
3: H15-O1-C2-C3 82°; O1-C2-C3-N4 -62°; C2-C3-N4-N5 -62°; C3-N4-N5-C6 105°; N4-N5-C6-N7 -24°; hydrogen bond O1-H···N7 2.00 Å | 1.84
4: H15-O1-C2-C3 81°; O1-C2-C3-N4 -62°; C2-C3-N4-N5 -62°; C3-N4-N5-C6 104°; N4-N5-C6-N7 -22°; hydrogen bond O1-H···N7 1.99 Å; hydrogen bond N5-H···O14 2.08 Å | 2.03
5: H15-O1-C2-C3 72°; O1-C2-C3-N4 56°; C2-C3-N4-N5 66°; C3-N4-N5-C6 80°; N4-N5-C6-N7 -120° | 2.25